Conformers of NC(=O)[C@@H]1C[C@@H]1C(=O)O/C=N/O, calculated (isolated molecules, atoms numbered as in the SMILES, hydrogens last, ±0.1 kcal/mol):

conformer  shape                                                                                                                           ΔE (kcal/mol)
1          H13-N1-C2-O3 -10°; N1-C2-C4-C5 29°; C5-C6-C7-O8 -19°; C6-C7-O9-C10 -180°; C7-O9-C10-N11 175°; hydrogen bond N1-H···O8 1.96 Å    0.00
2          H13-N1-C2-O3 -163°; N1-C2-C4-C5 28°; C5-C6-C7-O8 -18°; C6-C7-O9-C10 -179°; C7-O9-C10-N11 -178°; hydrogen bond N1-H···O8 1.96 Å  0.00
3          H13-N1-C2-O3 171°; N1-C2-C4-C5 -146°; C5-C6-C7-O8 40°; C6-C7-O9-C10 176°; C7-O9-C10-N11 171°                                    1.01
4          H13-N1-C2-O3 -167°; N1-C2-C4-C5 -43°; C5-C6-C7-O8 -22°; C6-C7-O9-C10 177°; C7-O9-C10-N11 171°                                   1.35
5          H13-N1-C2-O3 -168°; N1-C2-C4-C5 -48°; C5-C6-C7-O8 157°; C6-C7-O9-C10 -170°; C7-O9-C10-N11 -170°                                 1.88